**Computed electron affinities of radicals (gas phase, 298.15 K, from a machine-learned potential, ±0.4 kcal/mol)**

radical: anion | electron affinity (kcal/mol)
[O]Cc1noc(F)n1: [O-]Cc1noc(F)n1 | 58.6
FC(F)(F)C=C[S]: FC(F)(F)C=C[S-] | 67.2
O=C(O)[N]C1CO1: O=C(O)[N-]C1CO1 | 73.2
[O]B(O)CCCCl: [O-]B(O)CCCCl | 77.3
[O]C(=O)NC1CO1: O=C([O-])NC1CO1 | 85.4